Geometry of O=C(Nc1nnon1)[C@@H]1N[C@@H]2CCCC[C@@H]2CC[C@@H]1[N+](=O)[O-], C12H18N6O4, calculated (isolated molecules, Å, at the energy minimum)

40
C12H18N6O4
C -1.5529 -1.6347 1.3584
N -3.5593 -3.3347 -1.1948
N -4.3207 -4.3249 -1.0575
O -4.3198 -4.6953 0.2645
H -1.4138 0.9889 -2.3547
H 0.1623 -0.5349 3.1567
C 2.1454 1.6445 -0.8671
C 0.5290 -0.5193 2.1345
H -1.2018 1.7754 -0.0201
H 0.2754 2.2192 2.0218
H -1.2621 0.4221 1.5778
H -0.7265 2.6024 -2.2053
N -2.1858 -2.0002 0.2006
C 1.6329 0.5304 1.9509
C 0.9246 2.0488 -0.0376
C -0.6586 -0.4003 1.1823
N -3.4931 -3.8609 0.9734
O 1.1351 -2.3771 0.8529
H 1.7798 2.9629 -2.5298
N 1.1994 -1.8550 1.9620
C 0.6958 1.1327 -2.8385
C -0.3410 1.3323 -0.5298
N -0.3955 -0.0984 -0.2101
H 3.0227 2.1876 -0.5084
H 1.9501 2.6190 1.7434
H 2.3654 0.5814 -0.7312
C 1.9245 1.8928 -2.3549
H 0.8700 0.0569 -2.7387
H 2.3704 0.1401 1.2502
C -0.5308 1.5409 -2.0310
H 0.5200 1.3190 -3.8982
H 0.7544 3.1157 -0.2232
O 1.8157 -2.2961 2.9108
C 1.1681 1.9072 1.4716
H 2.1477 0.6286 2.9051
H -1.9073 -1.4822 -0.6235
C -3.0491 -3.0503 0.0573
H 2.8080 1.5935 -2.9193
H 0.4222 -0.6030 -0.5284
O -1.7006 -2.1749 2.4282

Rotational constants (GHz): 0.439, 0.187, 0.147